# Electron affinities of radicals (calculated, isolated molecules, 298.15 K, from a machine-learned potential, ±0.5 kcal/mol)

radical,anion,electron affinity (kcal/mol)
CCc1nc([NH])cs1,CCc1nc([NH-])cs1,33.9
C=CCC(=O)N(C)[CH]C#N,C=CCC(=O)N(C)[CH-]C#N,42.1
[CH2]C(=O)Nc1nccc(C(=O)OC)n1,[CH2-]C(=O)Nc1nccc(C(=O)OC)n1,47.6
C=C[CH]C(=O)N(C)CC#N,C=C[CH-]C(=O)N(C)CC#N,49.7
[O]Cc1ccc2cc(-c3ccccc3)oc2c1,[O-]Cc1ccc2cc(-c3ccccc3)oc2c1,52.5
COC(=O)c1ccnc([N]C(C)=O)n1,COC(=O)c1ccnc([N-]C(C)=O)n1,74.5